Calculated reaction enthalpies from bond strengths (isolated molecules, 298.15 K, bond dissociation enthalpies in kcal/mol, ±0.6 kcal/mol)

CC(=O)OCSCCc1ccccc1 + chlorine, ClCl -> ClCSCCc1ccccc1 + CC(=O)OCl; broken C-O in CC(=O)OCSCCc1ccccc1 80.4, Cl-Cl in chlorine, ClCl 57.8; formed C-Cl in ClCSCCc1ccccc1 76.9, O-Cl in CC(=O)OCl 47.0; ΔH 138.2 - 123.9 = 14.3 kcal/mol